**Computed bond lengths and angles (isolated molecules, atoms numbered as in the SMILES, hydrogens last)**

O[C@H](c1ccccc1)c1nccc2c1NCS2

{"bond": "O1-C2", "length_angstrom": 1.405}
{"bond": "C2-C3", "length_angstrom": 1.515}
{"bond": "C3:C4", "length_angstrom": 1.396}
{"bond": "C4:C5", "length_angstrom": 1.387}
{"bond": "C5:C6", "length_angstrom": 1.394}
{"bond": "C6:C7", "length_angstrom": 1.388}
{"bond": "C7:C8", "length_angstrom": 1.394}
{"bond": "C2-C9", "length_angstrom": 1.519}
{"bond": "C9:N10", "length_angstrom": 1.335}
{"bond": "N10:C11", "length_angstrom": 1.334}
{"bond": "C11:C12", "length_angstrom": 1.391}
{"bond": "C12:C13", "length_angstrom": 1.384}
{"bond": "C13:C14", "length_angstrom": 1.394}
{"bond": "C14-N15", "length_angstrom": 1.395}
{"bond": "N15-C16", "length_angstrom": 1.460}
{"bond": "C16-S17", "length_angstrom": 1.824}
{"bond": "C8:C3", "length_angstrom": 1.391}
{"bond": "C14:C9", "length_angstrom": 1.392}
{"bond": "S17-C13", "length_angstrom": 1.751}
{"bond": "O1-H18", "length_angstrom": 0.971}
{"bond": "C2-H19", "length_angstrom": 1.098}
{"bond": "C4-H20", "length_angstrom": 1.082}
{"bond": "C5-H21", "length_angstrom": 1.081}
{"bond": "C6-H22", "length_angstrom": 1.081}
{"bond": "C7-H23", "length_angstrom": 1.081}
{"bond": "C8-H24", "length_angstrom": 1.083}
{"bond": "C11-H25", "length_angstrom": 1.081}
{"bond": "C12-H26", "length_angstrom": 1.080}
{"bond": "N15-H27", "length_angstrom": 1.011}
{"bond": "C16-H28", "length_angstrom": 1.093}
{"bond": "C16-H29", "length_angstrom": 1.086}

{"angle": "O1-C2-C3", "value_degrees": 110.4}
{"angle": "O1-C2-C9", "value_degrees": 110.2}
{"angle": "C3-C2-C9", "value_degrees": 111.2}
{"angle": "C2-C3-C4", "value_degrees": 120.0}
{"angle": "C2-C3-C8", "value_degrees": 120.8}
{"angle": "C4-C3-C8", "value_degrees": 119.3}
{"angle": "C3-C4-C5", "value_degrees": 120.3}
{"angle": "C4-C5-C6", "value_degrees": 120.2}
{"angle": "C5-C6-C7", "value_degrees": 119.8}
{"angle": "C6-C7-C8", "value_degrees": 119.9}
{"angle": "C7-C8-C3", "value_degrees": 120.5}
{"angle": "C2-C9-N10", "value_degrees": 116.1}
{"angle": "C2-C9-C14", "value_degrees": 122.4}
{"angle": "N10-C9-C14", "value_degrees": 121.5}

O[C@H](c1ccccc1)c1nnon1

{"bond": "O1-C2", "length_angstrom": 1.417}
{"bond": "C2-C3", "length_angstrom": 1.512}
{"bond": "C3:C4", "length_angstrom": 1.392}
{"bond": "C4:C5", "length_angstrom": 1.391}
{"bond": "C5:C6", "length_angstrom": 1.389}
{"bond": "C6:C7", "length_angstrom": 1.392}
{"bond": "C7:C8", "length_angstrom": 1.389}
{"bond": "C2-C9", "length_angstrom": 1.494}
{"bond": "C9:N10", "length_angstrom": 1.383}
{"bond": "N10:N11", "length_angstrom": 1.252}
{"bond": "N11:O12", "length_angstrom": 1.396}
{"bond": "O12:N13", "length_angstrom": 1.355}
{"bond": "C8:C3", "length_angstrom": 1.395}
{"bond": "N13:C9", "length_angstrom": 1.296}
{"bond": "O1-H14", "length_angstrom": 0.960}
{"bond": "C2-H15", "length_angstrom": 1.093}
{"bond": "C4-H16", "length_angstrom": 1.082}
{"bond": "C5-H17", "length_angstrom": 1.081}
{"bond": "C6-H18", "length_angstrom": 1.081}
{"bond": "C7-H19", "length_angstrom": 1.081}
{"bond": "C8-H20", "length_angstrom": 1.081}

{"angle": "O1-C2-C3", "value_degrees": 112.7}
{"angle": "O1-C2-C9", "value_degrees": 106.0}
{"angle": "C3-C2-C9", "value_degrees": 111.3}
{"angle": "C2-C3-C4", "value_degrees": 120.0}
{"angle": "C2-C3-C8", "value_degrees": 120.3}
{"angle": "C4-C3-C8", "value_degrees": 119.8}
{"angle": "C3-C4-C5", "value_degrees": 120.2}
{"angle": "C4-C5-C6", "value_degrees": 119.9}
{"angle": "C5-C6-C7", "value_degrees": 120.0}
{"angle": "C6-C7-C8", "value_degrees": 120.2}
{"angle": "C7-C8-C3", "value_degrees": 119.9}
{"angle": "C2-C9-N10", "value_degrees": 124.2}
{"angle": "C2-C9-N13", "value_degrees": 124.4}
{"angle": "N10-C9-N13", "value_degrees": 111.5}

O[C@H](c1ccccc1)n1ccc2c1C[C@H]1CCCCN[C@H]1C2

{"bond": "O1-C2", "length_angstrom": 1.410}
{"bond": "C2-C3", "length_angstrom": 1.512}
{"bond": "C3:C4", "length_angstrom": 1.394}
{"bond": "C4:C5", "length_angstrom": 1.389}
{"bond": "C5:C6", "length_angstrom": 1.392}
{"bond": "C6:C7", "length_angstrom": 1.389}
{"bond": "C7:C8", "length_angstrom": 1.392}
{"bond": "C2-N9", "length_angstrom": 1.442}
{"bond": "N9:C10", "length_angstrom": 1.378}
{"bond": "C10:C11", "length_angstrom": 1.372}
{"bond": "C11:C12", "length_angstrom": 1.425}
{"bond": "C12:C13", "length_angstrom": 1.372}
{"bond": "C13-C14", "length_angstrom": 1.490}
{"bond": "C14-C15", "length_angstrom": 1.532}
{"bond": "C15-C16", "length_angstrom": 1.529}
{"bond": "C16-C17", "length_angstrom": 1.531}
{"bond": "C17-C18", "length_angstrom": 1.529}
{"bond": "C18-C19", "length_angstrom": 1.530}
{"bond": "C19-N20", "length_angstrom": 1.455}
{"bond": "N20-C21", "length_angstrom": 1.463}
{"bond": "C21-C22", "length_angstrom": 1.530}
{"bond": "C8:C3", "length_angstrom": 1.391}
{"bond": "C13:N9", "length_angstrom": 1.379}
{"bond": "C21-C15", "length_angstrom": 1.540}
{"bond": "C22-C12", "length_angstrom": 1.497}
{"bond": "O1-H23", "length_angstrom": 0.960}
{"bond": "C2-H24", "length_angstrom": 1.094}
{"bond": "C4-H25", "length_angstrom": 1.083}
{"bond": "C5-H26", "length_angstrom": 1.081}
{"bond": "C6-H27", "length_angstrom": 1.081}
{"bond": "C7-H28", "length_angstrom": 1.081}
{"bond": "C8-H29", "length_angstrom": 1.079}
{"bond": "C10-H30", "length_angstrom": 1.076}
{"bond": "C11-H31", "length_angstrom": 1.077}
{"bond": "C14-H32", "length_angstrom": 1.092}
{"bond": "C14-H33", "length_angstrom": 1.092}
{"bond": "C15-H34", "length_angstrom": 1.096}
{"bond": "C16-H35", "length_angstrom": 1.095}
{"bond": "C16-H36", "length_angstrom": 1.094}
{"bond": "C17-H37", "length_angstrom": 1.092}
{"bond": "C17-H38", "length_angstrom": 1.092}
{"bond": "C18-H39", "length_angstrom": 1.093}
{"bond": "C18-H40", "length_angstrom": 1.091}
{"bond": "C19-H41", "length_angstrom": 1.100}
{"bond": "C19-H42", "length_angstrom": 1.092}
{"bond": "N20-H43", "length_angstrom": 1.010}
{"bond": "C21-H44", "length_angstrom": 1.098}
{"bond": "C22-H45", "length_angstrom": 1.093}
{"bond": "C22-H46", "length_angstrom": 1.093}

{"angle": "O1-C2-C3", "value_degrees": 108.6}
{"angle": "O1-C2-N9", "value_degrees": 111.8}
{"angle": "C3-C2-N9", "value_degrees": 112.1}
{"angle": "C2-C3-C4", "value_degrees": 119.0}
{"angle": "C2-C3-C8", "value_degrees": 121.3}
{"angle": "C4-C3-C8", "value_degrees": 119.7}
{"angle": "C3-C4-C5", "value_degrees": 120.2}
{"angle": "C4-C5-C6", "value_degrees": 120.1}
{"angle": "C5-C6-C7", "value_degrees": 119.7}
{"angle": "C6-C7-C8", "value_degrees": 120.3}
{"angle": "C7-C8-C3", "value_degrees": 119.9}
{"angle": "C2-N9-C10", "value_degrees": 124.3}
{"angle": "C2-N9-C13", "value_degrees": 126.7}
{"angle": "C10-N9-C13", "value_degrees": 109.0}